Computed forces (±0.009 eV/Å), one bond to hydrogen stretched or pressed. Atoms in the order of the SMILES, hydrogens last

| molecule | bond | relaxed length (Å) | length (Å) | force on H, away from its neighbour (eV/Å) | energy above the relaxed shape (eV) |
| --- | --- | --- | --- | --- | --- |
| CCC(=O)O/N=C/CCl | C1–H11 | 1.087 | 1.000 | 3.800 | 0.153 |